**Calculated bond lengths and angles (gas phase, atoms numbered as in the SMILES, hydrogens last)**

**CP(C)[C@@]1(F)C[C@H](NO)[C@]1(S)Oc1nc(Cl)n[nH]1**

bond,length (Å)
C1-P2,1.838
P2-C3,1.835
P2-C4,1.863
C4-F5,1.380
C4-C6,1.539
C6-C7,1.538
C7-N8,1.437
N8-O9,1.431
C7-C10,1.558
C10-S11,1.795
C10-O12,1.435
O12-C13,1.323
C13:N14,1.319
N14:C15,1.362
C15-Cl16,1.698
C15:N17,1.310
N17:N18,1.364
C10-C4,1.563
N18:C13,1.339
C1-H19,1.089
C1-H20,1.089
C1-H21,1.089
C3-H22,1.087
C3-H23,1.089
C3-H24,1.090
C6-H25,1.089
C6-H26,1.087
C7-H27,1.092
N8-H28,1.014
O9-H29,0.971
S11-H30,1.338
N18-H31,1.003

angle,value (degrees)
C1-P2-C3,98.6
C1-P2-C4,96.6
C3-P2-C4,100.2
P2-C4-F5,111.8
P2-C4-C6,111.3
P2-C4-C10,115.3
F5-C4-C6,114.8
F5-C4-C10,113.6
C6-C4-C10,88.2
C4-C6-C7,88.3
C6-C7-N8,115.5
C6-C7-C10,88.5
N8-C7-C10,116.4
C7-N8-O9,108.0

**O=N[C@@H](CC1CCC1)C1CCC1**

bond,length (Å)
O1=N2,1.209
N2-C3,1.485
C3-C4,1.523
C4-C5,1.513
C5-C6,1.545
C6-C7,1.544
C7-C8,1.544
C3-C9,1.522
C9-C10,1.550
C10-C11,1.545
C11-C12,1.545
C8-C5,1.547
C12-C9,1.550
C3-H13,1.095
C4-H14,1.093
C4-H15,1.093
C5-H16,1.093
C6-H17,1.091
C6-H18,1.088
C7-H19,1.087
C7-H20,1.089
C8-H21,1.088
C8-H22,1.092
C9-H23,1.090
C10-H24,1.089
C10-H25,1.088
C11-H26,1.088
C11-H27,1.087
C12-H28,1.088
C12-H29,1.089

angle,value (degrees)
O1-N2-C3,114.0
N2-C3-C4,107.0
N2-C3-C9,106.6
C4-C3-C9,112.5
C3-C4-C5,112.6
C4-C5-C6,119.0
C4-C5-C8,118.3
C6-C5-C8,88.1
C5-C6-C7,88.3
C6-C7-C8,88.3
C7-C8-C5,88.2
C3-C9-C10,113.6
C3-C9-C12,112.1
C10-C9-C12,88.3

**CC(=O)c1cc(C(N)=O)on1**

bond,length (Å)
C1-C2,1.499
C2=O3,1.211
C2-C4,1.491
C4:C5,1.420
C5:C6,1.352
C6-C7,1.485
C7-N8,1.352
C7=O9,1.214
C6:O10,1.353
O10:N11,1.380
N11:C4,1.314
C1-H12,1.085
C1-H13,1.089
C1-H14,1.089
C5-H15,1.073
N8-H16,1.002
N8-H17,1.003

angle,value (degrees)
C1-C2-O3,123.7
C1-C2-C4,117.5
O3-C2-C4,118.8
C2-C4-C5,127.4
C2-C4-N11,120.5
C5-C4-N11,112.1
C4-C5-C6,103.1
C5-C6-C7,131.2
C5-C6-O10,110.4
C7-C6-O10,118.5
C6-C7-N8,114.9
C6-C7-O9,120.4
N8-C7-O9,124.7
C6-O10-N11,108.8

**CC(C)(C)c1ccccc1[Si](C)(C)CC(=O)O**

bond,length (Å)
C1-C2,1.534
C2-C3,1.530
C2-C4,1.532
C2-C5,1.534
C5:C6,1.398
C6:C7,1.390
C7:C8,1.381
C8:C9,1.390
C9:C10,1.407
C10-Si11,1.897
Si11-C12,1.872
Si11-C13,1.873
Si11-C14,1.910
C14-C15,1.487
C15=O16,1.205
C15-O17,1.356
C10:C5,1.424
C1-H18,1.086
C1-H19,1.090
C1-H20,1.092
C3-H21,1.084
C3-H22,1.090
C3-H23,1.091
C4-H24,1.089
C4-H25,1.090
C4-H26,1.090
C6-H27,1.078
C7-H28,1.081
C8-H29,1.081
C9-H30,1.080
C12-H31,1.089
C12-H32,1.090
C12-H33,1.092
C13-H34,1.092
C13-H35,1.093
C13-H36,1.086
C14-H37,1.091
C14-H38,1.086
O17-H39,0.966

angle,value (degrees)
C1-C2-C3,110.9
C1-C2-C4,107.1
C1-C2-C5,108.6
C3-C2-C4,106.1
C3-C2-C5,111.4
C4-C2-C5,112.6
C2-C5-C6,117.9
C2-C5-C10,123.8
C6-C5-C10,118.2
C5-C6-C7,123.0
C6-C7-C8,119.4
C7-C8-C9,118.7
C8-C9-C10,123.4
C9-C10-Si11,110.3